Calculated conformers (gas phase, atoms numbered as in the SMILES, hydrogens last, ±0.1 kcal/mol):

**CC(C)OB(O)C[C@@](C)(CC(F)F)[C@@]1(Br)CC[C@@H](F)[C@H]1C(=O)O**

conformer,shape,relative energy (kcal/mol)
1,C1-C2-O4-B5 -87°; C2-O4-B5-O6 1°; O4-B5-O6-H31 179°; O4-B5-C7-C8 88°; B5-C7-C8-C9 -28°,0.00
2,C1-C2-O4-B5 -90°; C2-O4-B5-O6 7°; O4-B5-O6-H31 -180°; O4-B5-C7-C8 58°; B5-C7-C8-C9 -172°,0.95
3,C1-C2-O4-B5 -83°; C2-O4-B5-O6 -1°; O4-B5-O6-H31 -179°; O4-B5-C7-C8 -61°; B5-C7-C8-C9 -52°,2.39
4,C1-C2-O4-B5 67°; C2-O4-B5-O6 -2°; O4-B5-O6-H31 0°; O4-B5-C7-C8 -99°; B5-C7-C8-C9 -75°,4.31

**CC(C)OB(O)C[C@@](C)(CC(F)F)[C@@]1(Br)CC[C@H](F)[C@H]1C(=O)O**

conformer,shape,relative energy (kcal/mol)
1,C1-C2-O4-B5 -94°; C2-O4-B5-O6 175°; O4-B5-O6-H31 0°; O4-B5-C7-C8 -150°; B5-C7-C8-C9 -175°,0.00
2,C1-C2-O4-B5 152°; C2-O4-B5-O6 3°; O4-B5-O6-H31 -1°; O4-B5-C7-C8 92°; B5-C7-C8-C9 -26°,2.72
3,C1-C2-O4-B5 89°; C2-O4-B5-O6 -1°; O4-B5-O6-H31 177°; O4-B5-C7-C8 -156°; B5-C7-C8-C9 -48°,5.22
4,C1-C2-O4-B5 -154°; C2-O4-B5-O6 -1°; O4-B5-O6-H31 -2°; O4-B5-C7-C8 -71°; B5-C7-C8-C9 34°,5.63
5,C1-C2-O4-B5 -115°; C2-O4-B5-O6 6°; O4-B5-O6-H31 180°; O4-B5-C7-C8 44°; B5-C7-C8-C9 -41°,8.02

**Cc1ccc([C@@H](O)c2cc3c(nn2)CCCC3)cn1**

conformer,shape,relative energy (kcal/mol)
1,C4-C5-C6-O7 -47°; C5-C6-O7-H26 131°; C5-C6-C8-C9 52°; hydrogen bond O7-H···N13 1.93 Å,0.00
2,C4-C5-C6-O7 -46°; C5-C6-O7-H26 130°; C5-C6-C8-C9 54°; hydrogen bond O7-H···N13 1.93 Å,0.05
3,C4-C5-C6-O7 -44°; C5-C6-O7-H26 129°; C5-C6-C8-C9 54°; hydrogen bond O7-H···N13 1.93 Å,0.17
4,C4-C5-C6-O7 128°; C5-C6-O7-H26 130°; C5-C6-C8-C9 53°; hydrogen bond O7-H···N13 1.93 Å,0.86
5,C4-C5-C6-O7 137°; C5-C6-O7-H26 133°; C5-C6-C8-C9 50°; hydrogen bond O7-H···N13 1.93 Å,0.88

**CC(C)c1cn[nH]c1S**

conformer,shape,relative energy (kcal/mol)
1,C1-C2-C4-C5 60°; N7-C8-S9-H19 -92°,0.00
2,C1-C2-C4-C5 -117°; N7-C8-S9-H19 91°,0.62

**Cl[C@@H]1CC[C@@H]2CNCC[C@@]21Cl**

conformer,shape,relative energy (kcal/mol)
1,C4 on C5 axial; Cl11 on C10 axial; C2 on C10 equatorial,0.00
2,C4 on C5 equatorial; Cl11 on C10 equatorial; C2 on C10 axial,3.52
3,differs in other angles,4.86
4,differs in other angles,5.11
5,differs in other angles,7.57

**Cl[C@@H]1CC[C@H]2CNCC[C@@]21Cl**

conformer,shape,relative energy (kcal/mol)
1,C4 on C5 equatorial; Cl11 on C10 axial; C2 on C10 equatorial,0.00
2,differs in other angles,5.35
3,differs in other angles,6.94